Tautomers, computed (isolated molecules, 298.15 K, from a machine-learned potential, ±0.5 kcal/mol):

| tautomer A | tautomer B | ΔH (A to B) (kcal/mol) | ΔG (A to B) (kcal/mol) |
| --- | --- | --- | --- |
| O=NC(CCCl)c1ccc([N+](=O)[O-])cc1 | O=[N+]([O-])c1ccc(C(CCCl)=NO)cc1 | -17.9 | -17.5 |
| CC#CC(Br)CC(=N)O | CC#CC(Br)CC(N)=O | -12.0 | -12.4 |
| CC#CC(Br)C=C(N)O | CC#CC(Br)CC(N)=O | -20.0 | -20.3 |
| CSCS(=O)(=O)NCN=C(C)O | CSCS(=O)(=O)NCNC(C)=O | -15.3 | -16.1 |
| C=C(O)NCNS(=O)(=O)CSC | CSCS(=O)(=O)NCNC(C)=O | -25.0 | -25.5 |
| N=c1cc[nH]c(C(F)(F)F)c1 | Nc1ccnc(C(F)(F)F)c1 | -17.5 | -17.3 |
| C#CN=C(O)NOC(F)(F)F | C#CNC(=O)NOC(F)(F)F | -9.2 | -9.5 |
| C#CNC(O)=NOC(F)(F)F | C#CNC(=O)NOC(F)(F)F | -7.8 | -7.3 |
| COC(CCN)=NC=CO | COC(CCN)=NCC=O | -1.2 | -0.9 |
| N=C(O)C1C=C(O)N(O)C1 | NC(=O)C1CC(=O)N(O)C1 | -32.1 | -32.8 |
| N=C(O)C1CC(=O)N(O)C1 | NC(=O)C1CC(=O)N(O)C1 | -12.0 | -12.6 |
| NC(O)=C1C=C(O)N(O)C1 | NC(=O)C1CC(=O)N(O)C1 | -42.2 | -42.0 |
| NC(O)=C1CC(=O)N(O)C1 | NC(=O)C1CC(=O)N(O)C1 | -22.5 | -22.2 |
| COc1ccc(N=C(S)NC2CCC2)cc1 | COc1ccc(NC(=S)NC2CCC2)cc1 | -8.9 | -8.6 |
| COc1ccc(NC(S)=NC2CCC2)cc1 | COc1ccc(NC(=S)NC2CCC2)cc1 | -12.6 | -12.4 |